Computed bonds broken and formed (isolated molecules, 298.15 K, bond dissociation enthalpies in kcal/mol, from a machine-learned potential, ±0.5 kcal/mol)

CC(=O)c1cccc(C=O)c1 + S (hydrogen sulfide) → CC(=O)c1cccc(C=O)c1S + [H][H] (hydrogen): ΔH 15.4 kcal/mol
  broken: C-H in CC(=O)c1cccc(C=O)c1 112.9, S-H in S (hydrogen sulfide) 90.9
  formed: C-S in CC(=O)c1cccc(C=O)c1S 84.3, H-H in [H][H] (hydrogen) 104.1

CC(=O)c1cccc(CC(=O)O)c1 + C (methane) → CCC(=O)O (propionic acid) + CC(=O)c1ccccc1 (acetophenone): ΔH 3.4 kcal/mol
  broken: C-C in CC(=O)c1cccc(CC(=O)O)c1 98.1, C-H in C (methane) 104.7
  formed: C-C in CCC(=O)O (propionic acid) 86.7, C-H in CC(=O)c1ccccc1 (acetophenone) 112.7

CC(=O)c1cccc(Cl)c1 + CCl (chloromethane) → C (methane) + CC(=O)c1cc(Cl)ccc1Cl: ΔH -0.4 kcal/mol
  broken: H-C in CC(=O)c1cccc(Cl)c1 112.7, C-Cl in CCl (chloromethane) 83.6
  formed: H-C in C (methane) 104.7, C-Cl in CC(=O)c1cc(Cl)ccc1Cl 92.0

CC(=O)c1cccc(N)c1 + ClCl (chlorine) → CC(=O)c1cccc(N)c1Cl + Cl (hydrogen chloride): ΔH -25.7 kcal/mol
  broken: C-H in CC(=O)c1cccc(N)c1 112.9, Cl-Cl in ClCl (chlorine) 57.8
  formed: C-Cl in CC(=O)c1cccc(N)c1Cl 93.4, H-Cl in Cl (hydrogen chloride) 103.0

CC(C)(C)c1cccc(C=O)c1 + O (water) → CC(C)(C)O (tert-butanol) + O=Cc1ccccc1 (benzaldehyde): ΔH 8.6 kcal/mol
  broken: C-C in CC(C)(C)c1cccc(C=O)c1 99.0, O-H in O (water) 118.6
  formed: C-O in CC(C)(C)O (tert-butanol) 96.1, C-H in O=Cc1ccccc1 (benzaldehyde) 112.9